Reaction thermochemistry, calculated (gas phase, 298.15 K, from a machine-learned potential, ±0.03 eV):

reaction	type	heat of reaction (eV)	Gibbs energy of reaction (eV)
C=CCC(OC)(OC)N(C)C + C=CC=C (1,3-butadiene) = COC(CC1CC=CCC1)(OC)N(C)C	Diels-Alder reaction with 1,3-butadiene	-1.647	-0.978
C=CCC(OC)(OC)N(C)C + O (water) = COC(CC(C)O)(OC)N(C)C	addition of water to the C=C bond	-0.566	-0.047
C=CCC(OC)(OC)N(C)C + ClCl (chlorine) = C=CCC(OC)(OC)N(C)CCl + Cl (hydrogen chloride)	chlorination of a saturated carbon	-1.439	-1.417
C=CCC(OC)(OC)N(C)C + O (water) = COC(CCCO)(OC)N(C)C	addition of water to the C=C bond	-0.401	0.140
CN(CBr)C(=O)CS + O (water) = CNCBr + O=C(O)CS	hydrolysis of the C(=O)-N bond	0.141	0.077
CN(CBr)C(=O)CS + ClCl (chlorine) = CN(C(=O)CS)C(Cl)Br + Cl (hydrogen chloride)	chlorination of a saturated carbon	-1.066	-1.012
CN(CBr)C(=O)CS + ClCl (chlorine) = O=C(CS)N(CCl)CBr + Cl (hydrogen chloride)	chlorination of a saturated carbon	-1.242	-1.191
CN(CBr)C(=O)CS + C (methane) = CC(=O)N(C)CBr + CS (methanethiol)	exchange of groups with methane	0.076	-0.009
[SiH3]CPCCl + O (water) = OCPC[SiH3] + Cl (hydrogen chloride)	exchange of chlorine for hydroxyl	0.307	0.330
[SiH3]CPCCl + ClCl (chlorine) = [SiH3]CPC(Cl)Cl + Cl (hydrogen chloride)	chlorination of a saturated carbon	-1.095	-1.070
[SiH3]CPCCl + ClCl (chlorine) = [SiH3]C(Cl)PCCl + Cl (hydrogen chloride)	chlorination of a saturated carbon	-1.093	-1.058